# Calculated isomers (gas phase, 298.15 K)

## C10H9N3O (±1 kJ/mol)

isomer,enthalpy above the lowest of these (kJ/mol)
N#CC[C@H]1C(=O)N[C@@H]1c1ccncc1,0.0
N#CC[C@H]1C(=O)N[C@H]1c1ccncc1,1.1

## C10H17NO (±0.9 kJ/mol)

isomer,enthalpy above the lowest of these (kJ/mol)
CC(=O)N[C@H]1CC[C@@H]2CCC[C@@H]21,0.0
CC(=O)N[C@H]1CC[C@H]2CCC[C@H]21,2.7
CC(=O)N[C@H]1CC[C@H]2CCC[C@@H]21,37.5
CC(=O)N[C@H]1CC[C@@H]2CCC[C@H]21,38.5

## C11H14O2 (±1 kJ/mol)

isomer,enthalpy above the lowest of these (kJ/mol)
Cc1ccc(/C=C/[C@H](O)CO)cc1,0.0
Cc1ccc(/C=C\[C@H](O)CO)cc1,8.4

## C11H13NO2 (±1 kJ/mol)

isomer,enthalpy above the lowest of these (kJ/mol)
CC(=O)N/C=C\[C@H]1C[C@@H]1c1ccco1,0.0
CC(=O)N/C=C\[C@H]1C[C@H]1c1ccco1,5.6
CC(=O)N/C=C/[C@H]1C[C@@H]1c1ccco1,11.1
CC(=O)N/C=C/[C@H]1C[C@H]1c1ccco1,11.2

## C5H5F2N (±1.5 kJ/mol)

isomer,enthalpy above the lowest of these (kJ/mol)
FC(F)c1ccc[nH]1,0.0
FC(F)c1cc[nH]c1,1.4
FC(F)n1cccc1,18.9
C#C[C@H]1N[C@@H]1C(F)F,258.8

## C15H13FO (±3 kJ/mol)

isomer,enthalpy above the lowest of these (kJ/mol)
Cc1ccc(CC(=O)c2ccc(F)cc2)cc1,0.0
O=C(CF)c1cccc(Cc2ccccc2)c1,30.0

## C15H18N6O3 (±4 kJ/mol)

isomer,enthalpy above the lowest of these (kJ/mol)
CNC(=O)c1cnc(OC)n1COc1cc(C(C)(C)C#N)ncn1,0.0
O=C[C@H]1CC[C@H](N[C@@H](OC(=O)c2ccccc2)n2ncnn2)CN1,127.5
Cc1c([C@](C)(O)[C@H](CO)Nc2nncnc2N)ccc2nocc12,206.1
CCOc1ccc(OCc2ncnc3n[nH]nc23)c(CN)c1OC,229.9
CNc1cc2nc(C(N)=O)nnc2cc1NO/C=C/[C@H]1CCCO1,285.8
C#Cn1nccc1C(=O)N(C)c1c(O)cc(N(C)C)c(N)c1NO,422.9

## C9H10OS2 (±0.9 kJ/mol)

isomer,enthalpy above the lowest of these (kJ/mol)
C=C[C@H](O)S/C=C/c1cccs1,0.0
C=C[C@H](O)S/C=C\c1cccs1,0.3